Computed conformers (isolated molecules, atoms numbered as in the SMILES, hydrogens last, from a machine-learned potential, ±0.4 kJ/mol)

CN(C)[C@H]1NC(=O)[C@@H]1CCl:

{"conformer": "1", "shape": "C1-N2-C4-N5 173°; C6-C8-C9-Cl10 -170°", "relative_energy_kj_per_mol": 0.0}
{"conformer": "2", "shape": "C1-N2-C4-N5 64°; C6-C8-C9-Cl10 -171°", "relative_energy_kj_per_mol": 3.1}
{"conformer": "3", "shape": "C1-N2-C4-N5 -57°; C6-C8-C9-Cl10 -53°", "relative_energy_kj_per_mol": 3.8}
{"conformer": "4", "shape": "C1-N2-C4-N5 -174°; C6-C8-C9-Cl10 -53°", "relative_energy_kj_per_mol": 6.4}
{"conformer": "5", "shape": "C1-N2-C4-N5 176°; C6-C8-C9-Cl10 80°", "relative_energy_kj_per_mol": 12.0}

CN[C@H]1C[C@H](OC(F)(F)F)[C@@H](CO)CN1:

{"conformer": "1", "shape": "C1-N2-C3-C4 174°; C4-C5-O6-C7 107°; C5-O6-C7-F8 -177°; C5-C11-C12-O13 60°; C11-C12-O13-H27 -89°; N2 on C3 axial; O6 on C5 equatorial; C12 on C11 equatorial", "relative_energy_kj_per_mol": 0.0}
{"conformer": "2", "shape": "C1-N2-C3-C4 173°; C4-C5-O6-C7 104°; C5-O6-C7-F8 -176°; C5-C11-C12-O13 -178°; C11-C12-O13-H27 74°; N2 on C3 axial; O6 on C5 equatorial; C12 on C11 equatorial", "relative_energy_kj_per_mol": 3.3}
{"conformer": "3", "shape": "C1-N2-C3-C4 69°; C4-C5-O6-C7 105°; C5-O6-C7-F8 65°; C5-C11-C12-O13 60°; C11-C12-O13-H27 -86°; N2 on C3 axial; O6 on C5 equatorial; C12 on C11 equatorial", "relative_energy_kj_per_mol": 3.6}
{"conformer": "4", "shape": "C1-N2-C3-C4 67°; C4-C5-O6-C7 97°; C5-O6-C7-F8 -57°; C5-C11-C12-O13 -82°; C11-C12-O13-H27 52°; N2 on C3 axial; O6 on C5 equatorial; C12 on C11 equatorial; hydrogen bond O13-H···O6 2.17 Å", "relative_energy_kj_per_mol": 5.8}
{"conformer": "5", "shape": "C1-N2-C3-C4 179°; C4-C5-O6-C7 105°; C5-O6-C7-F8 64°; C5-C11-C12-O13 63°; C11-C12-O13-H27 -159°; N2 on C3 axial; O6 on C5 equatorial; C12 on C11 equatorial", "relative_energy_kj_per_mol": 8.0}

CN[C@H]1C[C@@H](OC(F)(F)F)[C@H](CO)CN1:

{"conformer": "1", "shape": "C1-N2-C3-C4 69°; C4-C5-O6-C7 -107°; C5-O6-C7-F8 56°; C5-C11-C12-O13 -60°; C11-C12-O13-H27 93°; N2 on C3 equatorial; O6 on C5 equatorial; C12 on C11 equatorial", "relative_energy_kj_per_mol": 0.0}
{"conformer": "2", "shape": "C1-N2-C3-C4 165°; C4-C5-O6-C7 -104°; C5-O6-C7-F8 56°; C5-C11-C12-O13 -64°; C11-C12-O13-H27 163°; N2 on C3 equatorial; O6 on C5 equatorial; C12 on C11 equatorial", "relative_energy_kj_per_mol": 0.3}
{"conformer": "3", "shape": "C1-N2-C3-C4 68°; C4-C5-O6-C7 -104°; C5-O6-C7-F8 56°; C5-C11-C12-O13 -64°; C11-C12-O13-H27 161°; N2 on C3 equatorial; O6 on C5 equatorial; C12 on C11 equatorial", "relative_energy_kj_per_mol": 1.5}
{"conformer": "4", "shape": "C1-N2-C3-C4 68°; C4-C5-O6-C7 -104°; C5-O6-C7-F8 177°; C5-C11-C12-O13 177°; C11-C12-O13-H27 -78°; N2 on C3 equatorial; O6 on C5 equatorial; C12 on C11 equatorial", "relative_energy_kj_per_mol": 5.7}
{"conformer": "5", "shape": "C1-N2-C3-C4 165°; C4-C5-O6-C7 -103°; C5-O6-C7-F8 -63°; C5-C11-C12-O13 175°; C11-C12-O13-H27 76°; N2 on C3 equatorial; O6 on C5 equatorial; C12 on C11 equatorial", "relative_energy_kj_per_mol": 6.8}

CN[C@H]1C[C@@H](OC(F)(F)F)[C@@H](CO)CN1:

{"conformer": "1", "shape": "C1-N2-C3-C4 164°; C4-C5-O6-C7 -132°; C5-O6-C7-F8 -177°; C5-C11-C12-O13 -179°; C11-C12-O13-H27 172°; N2 on C3 equatorial; O6 on C5 equatorial; C12 on C11 axial", "relative_energy_kj_per_mol": 0.0}
{"conformer": "2", "shape": "C1-N2-C3-C4 163°; C4-C5-O6-C7 -67°; C5-O6-C7-F8 78°; C5-C11-C12-O13 -80°; C11-C12-O13-H27 57°; N2 on C3 equatorial; O6 on C5 equatorial; C12 on C11 axial; hydrogen bond O13-H···O6 2.10 Å", "relative_energy_kj_per_mol": 3.3}
{"conformer": "3", "shape": "C1-N2-C3-C4 164°; C4-C5-O6-C7 -62°; C5-O6-C7-F8 -42°; C5-C11-C12-O13 69°; C11-C12-O13-H27 -175°; N2 on C3 equatorial; O6 on C5 equatorial; C12 on C11 axial; hydrogen bond N15-H···O13 2.25 Å", "relative_energy_kj_per_mol": 4.4}
{"conformer": "4", "shape": "C1-N2-C3-C4 164°; C4-C5-O6-C7 -131°; C5-O6-C7-F8 -57°; C5-C11-C12-O13 -169°; C11-C12-O13-H27 -73°; N2 on C3 equatorial; O6 on C5 equatorial; C12 on C11 axial", "relative_energy_kj_per_mol": 4.7}
{"conformer": "5", "shape": "C1-N2-C3-C4 -65°; C4-C5-O6-C7 -110°; C5-O6-C7-F8 58°; C5-C11-C12-O13 70°; C11-C12-O13-H27 -176°; N2 on C3 equatorial; O6 on C5 equatorial; C12 on C11 axial; hydrogen bond N15-H···O13 2.21 Å", "relative_energy_kj_per_mol": 5.4}

CSc1cc(CF)on1:

{"conformer": "1", "shape": "C1-S2-C3-C4 -180°; C4-C5-C6-F7 0°", "relative_energy_kj_per_mol": 0.0}
{"conformer": "2", "shape": "C1-S2-C3-C4 93°; C4-C5-C6-F7 -3°", "relative_energy_kj_per_mol": 15.1}

C#CCCC(=O)[C@H](O)C#N:

{"conformer": "1", "shape": "C2-C3-C4-C5 -62°; C3-C4-C5-O6 -66°; C4-C5-C7-O8 -178°; C5-C7-O8-H17 -3°; hydrogen bond O8-H···O6 1.99 Å", "relative_energy_kj_per_mol": 0.0}
{"conformer": "2", "shape": "C2-C3-C4-C5 56°; C3-C4-C5-O6 -141°; C4-C5-C7-O8 176°; C5-C7-O8-H17 -1°; hydrogen bond O8-H···O6 1.97 Å", "relative_energy_kj_per_mol": 0.7}
{"conformer": "3", "shape": "C2-C3-C4-C5 -178°; C3-C4-C5-O6 3°; C4-C5-C7-O8 -176°; C5-C7-O8-H17 -7°; hydrogen bond O8-H···O6 1.99 Å", "relative_energy_kj_per_mol": 0.8}
{"conformer": "4", "shape": "C2-C3-C4-C5 -176°; C3-C4-C5-O6 52°; C4-C5-C7-O8 -177°; C5-C7-O8-H17 -7°; hydrogen bond O8-H···O6 2.00 Å", "relative_energy_kj_per_mol": 3.8}